**Geometry, calculated (isolated molecules, Å, at the energy minimum)**

**COC(=O)/N=C/C=C/c1ccc([N+](=O)[O-])cc1, C11H10N2O4**

Rotational constants (GHz): 2.541, 0.114, 0.110

27
C11H10N2O4
C -0.351 -0.269 0.627
C -2.624 -4.214 4.335
N 1.569 4.071 -3.976
O -0.343 -3.347 3.386
C 0.092 2.125 -1.164
O 0.885 5.079 -3.878
H -2.270 -5.076 3.776
C 0.637 -0.162 -0.280
C -0.449 -1.435 1.477
H -3.668 -4.329 4.600
N -1.400 -1.546 2.328
H -0.251 4.062 -2.046
H 0.309 -2.214 1.371
C 1.858 0.830 -2.170
C -1.339 -2.725 3.108
C 0.323 3.150 -2.066
O 2.441 3.896 -4.813
H 1.347 -0.979 -0.355
C 1.324 2.989 -3.015
O -2.564 -3.036 3.524
C 2.100 1.844 -3.085
C 0.853 0.949 -1.205
H -1.110 0.489 0.759
H 2.867 1.762 -3.837
H 2.455 -0.072 -2.205
H -0.681 2.247 -0.420
H -2.010 -4.089 5.224

**COC(=O)/N=C/C=C\c1ccc([N+](=O)[O-])cc1, C11H10N2O4**

Rotational constants (GHz): 0.920, 0.180, 0.156

27
C11H10N2O4
O 0.196 -0.265 -4.654
H 0.161 -0.164 -1.005
C 1.057 0.344 1.599
C -0.942 -0.640 -5.438
H -1.638 0.191 -5.509
C -0.227 0.838 1.343
O -1.216 0.154 -2.957
H 3.139 0.792 1.200
C 1.277 -0.392 2.770
H -0.549 -0.899 -6.413
C 2.193 0.606 0.705
O -1.870 -1.090 5.286
C 2.182 0.627 -0.641
N -2.128 -0.454 4.274
H -0.403 1.458 0.475
C -1.024 -0.179 3.346
N 1.090 0.467 -2.736
C -0.099 0.105 -3.411
O -3.234 -0.029 3.978
C 0.239 -0.667 3.646
H 0.391 -1.239 4.547
H -2.270 0.950 2.028
C -1.276 0.574 2.211
H -1.446 -1.491 -4.987
H 2.270 -0.759 2.988
C 1.042 0.280 -1.469
H 3.086 0.880 -1.177

**COC(=O)/N=C\C=C\c1ccc([N+](=O)[O-])cc1, C11H10N2O4**

Rotational constants (GHz): 1.220, 0.153, 0.141

27
C11H10N2O4
H 0.102 -1.104 0.859
C -1.560 0.024 0.074
C -3.546 0.043 1.467
C -1.558 -1.149 2.192
C -2.883 0.414 0.306
C 3.106 0.240 -2.272
H 4.652 0.205 -0.158
N -3.559 -1.139 3.620
H 5.616 1.568 -0.793
H -4.565 0.338 1.660
O -2.934 -1.815 4.424
C -2.868 -0.733 2.391
H 5.622 -0.013 -1.625
H -1.075 -1.763 2.935
O 3.944 1.189 -1.847
O -4.717 -0.776 3.764
H -1.556 0.910 -1.904
N 2.136 0.804 -3.111
C -0.907 0.454 -1.163
C 0.918 0.813 -2.725
H -3.395 1.019 -0.429
C 5.029 0.695 -1.052
C 0.401 0.348 -1.447
H 0.188 1.216 -3.423
O 3.214 -0.934 -2.025
C -0.910 -0.768 1.029
H 1.102 -0.087 -0.746

**CS(=O)(=O)CC(=O)NCF, C4H8FNO3S**

Rotational constants (GHz): 2.064, 0.722, 0.657

18
C4H8FNO3S
H 2.555 -0.687 -2.173
C -1.815 -0.938 0.720
F 1.758 -2.098 -1.001
H -0.952 -1.514 0.393
N 1.247 0.144 -0.820
H -0.121 2.317 0.226
C -0.219 1.347 0.715
O -1.543 0.568 -1.383
O -2.811 1.465 0.552
H -1.861 -0.865 1.803
O 1.729 0.166 1.405
S -1.729 0.686 0.040
H 0.500 0.308 -1.481
H -0.351 1.486 1.784
C 2.249 -0.805 -1.138
C 1.013 0.487 0.482
H 3.081 -0.696 -0.451
H -2.732 -1.372 0.328

**NC[C@@H]1C=C[C@H](Oc2ccccc2)C=C1, C13H15NO**

Rotational constants (GHz): 0.914, 0.564, 0.468

30
C13H15NO
H 0.452 -2.830 0.962
C 1.419 0.422 1.689
H 1.323 1.171 2.465
H 2.423 1.208 -2.066
H -3.348 -1.079 -1.459
H 0.186 1.315 -1.220
H -1.111 1.888 1.799
N 0.430 0.653 -1.946
H -0.145 -0.163 -1.769
H 1.050 -1.302 2.878
C -2.852 -0.424 -0.757
H -2.501 2.860 -0.015
C -3.003 0.954 -0.864
H 3.394 -0.487 -0.652
C 1.643 -1.606 -0.260
H -3.608 1.375 -1.654
C 2.319 -0.300 -0.529
C -1.432 -0.128 1.165
C 2.139 0.671 0.595
H 2.065 -0.398 -2.667
H 2.627 1.634 0.488
C 0.712 -0.874 1.933
H 1.753 -2.374 -1.018
C 0.921 -1.863 0.831
C 1.838 0.308 -1.867
O -0.701 -0.666 2.199
H -1.955 -2.037 0.359
C -2.376 1.789 0.055
C -2.069 -0.968 0.256
C -1.592 1.251 1.071

**NC[C@@H]1C=C[C@@H](Oc2ccccc2)C=C1, C13H15NO**

Rotational constants (GHz): 1.795, 0.276, 0.259

30
C13H15NO
C -0.733 -2.853 2.814
C 0.321 2.428 -0.776
C 0.462 -0.326 -0.040
H -0.282 -0.956 3.394
H 0.939 -3.694 0.631
N 0.094 -1.888 3.516
C -0.883 -2.632 1.289
H 0.303 5.091 -2.891
H -1.522 -3.445 0.924
H -1.727 -2.845 3.265
C -1.561 -1.330 1.007
H -2.596 -1.242 1.317
H 0.237 2.220 0.279
H 0.139 4.539 -0.485
C 1.056 -1.697 0.028
H 2.024 -1.814 -0.442
H 0.681 0.901 -3.772
H -1.510 0.627 0.251
H 1.081 0.357 0.555
O 0.556 0.078 -1.413
C 0.503 3.031 -3.489
C 0.262 3.752 -1.216
H 1.024 -1.874 3.117
C -0.962 -0.289 0.429
C 0.446 -2.728 0.611
C 0.564 1.713 -3.069
H -0.316 -3.847 2.980
H 0.574 3.255 -4.544
C 0.475 1.406 -1.709
C 0.353 4.063 -2.563